Vibrations of O=C(CCl)NCCl, C3H5Cl2NO, calculated (gas phase, harmonic)

Harmonic vibrations (cm^-1): 40, 67, 85, 189, 302, 372, 433, 535, 609, 636, 725, 781, 868, 938, 1042, 1145, 1206, 1256, 1283, 1300, 1350, 1460, 1482, 1565, 1763, 3112, 3126, 3176, 3201, 3625
Zero-point energy: 225.3 kJ/mol
Entropy at 298.15 K (vibrations below 60 cm^-1 counted as 60): 379.8 J/(mol K)
Rotational constants (GHz): 3.146, 0.853, 0.731